Effects of one substituent, calculated (gas phase, 298.15 K, from a machine-learned potential, ±2 kJ/mol):

Bond dissociation enthalpy:

substituent: molecule | product | bond dissociation enthalpy (kJ/mol)
tert-butyl: Cc1cccnc1C(C)(C)C | Cc1[c]ccnc1C(C)(C)C + [H] | 466.0
dimethylamino: Cc1cccnc1N(C)C | Cc1[c]ccnc1N(C)C + [H] | 466.9
isopropyl: Cc1cccnc1C(C)C | Cc1[c]ccnc1C(C)C + [H] | 466.9
ethyl: CCc1ncccc1C | CCc1ncc[c]c1C + [H] | 467.4
cyclopropyl: Cc1cccnc1C1CC1 | Cc1[c]ccnc1C1CC1 + [H] | 467.5
benzyl: Cc1cccnc1Cc1ccccc1 | Cc1[c]ccnc1Cc1ccccc1 + [H] | 468.0
vinyl: C=Cc1ncccc1C | C=Cc1ncc[c]c1C + [H] | 468.2
amino: Cc1cccnc1N | Cc1[c]ccnc1N + [H] | 468.7
acetyl: CC(=O)c1ncccc1C | CC(=O)c1ncc[c]c1C + [H] | 469.0
mercapto: Cc1cccnc1S | Cc1[c]ccnc1S + [H] | 469.2
bromo: Cc1cccnc1Br | Cc1[c]ccnc1Br + [H] | 469.4
ethynyl: C#Cc1ncccc1C | C#Cc1ncc[c]c1C + [H] | 469.5
methoxycarbonyl: COC(=O)c1ncccc1C | COC(=O)c1ncc[c]c1C + [H] | 469.7
acetamido: CC(=O)Nc1ncccc1C | CC(=O)Nc1ncc[c]c1C + [H] | 469.8
methoxy: COc1ncccc1C | COc1ncc[c]c1C + [H] | 470.1
formyl: Cc1cccnc1C=O | Cc1[c]ccnc1C=O + [H] | 470.1
hydroxy: Cc1cccnc1O | Cc1[c]ccnc1O + [H] | 470.8
acetoxy: CC(=O)Oc1ncccc1C | CC(=O)Oc1ncc[c]c1C + [H] | 471.0
trifluoromethyl: Cc1cccnc1C(F)(F)F | Cc1[c]ccnc1C(F)(F)F + [H] | 471.2
fluoro: Cc1cccnc1F | Cc1[c]ccnc1F + [H] | 472.1

dimethylamino: CN(C)C(N)C(=O)OCS | CN(C)[CH]C(=O)OCS + [NH2] | 288.3
amino: NC(N)C(=O)OCS | [NH2] + N[CH]C(=O)OCS | 289.1
phenyl: NC(C(=O)OCS)c1ccccc1 | [NH2] + O=C([CH]c1ccccc1)OCS | 292.9
ethynyl: C#CC(N)C(=O)OCS | C#C[CH]C(=O)OCS + [NH2] | 293.5
acetamido: CC(=O)NC(N)C(=O)OCS | CC(=O)N[CH]C(=O)OCS + [NH2] | 301.2
methylthio: CSC(N)C(=O)OCS | CS[CH]C(=O)OCS + [NH2] | 302.2
cyclopropyl: NC(C(=O)OCS)C1CC1 | [NH2] + O=C([CH]C1CC1)OCS | 320.2
acetyl: CC(=O)C(N)C(=O)OCS | CC(=O)[CH]C(=O)OCS + [NH2] | 327.7
isopropyl: CC(C)C(N)C(=O)OCS | CC(C)[CH]C(=O)OCS + [NH2] | 335.5
ethyl: CCC(N)C(=O)OCS | CC[CH]C(=O)OCS + [NH2] | 335.6
tert-butyl: CC(C)(C)C(N)C(=O)OCS | CC(C)(C)[CH]C(=O)OCS + [NH2] | 336.3
benzyl: NC(Cc1ccccc1)C(=O)OCS | [NH2] + O=C([CH]Cc1ccccc1)OCS | 336.6
aminomethyl: NCC(N)C(=O)OCS | NC[CH]C(=O)OCS + [NH2] | 343.2
hydroxymethyl: NC(CO)C(=O)OCS | [NH2] + O=C([CH]CO)OCS | 345.7
chloro: NC(Cl)C(=O)OCS | [NH2] + O=C([CH]Cl)OCS | 348.3
acetoxy: CC(=O)OC(N)C(=O)OCS | CC(=O)O[CH]C(=O)OCS + [NH2] | 348.6
methoxycarbonyl: COC(=O)C(N)C(=O)OCS | COC(=O)[CH]C(=O)OCS + [NH2] | 353.2
trifluoromethyl: NC(C(=O)OCS)C(F)(F)F | [NH2] + O=C([CH]C(F)(F)F)OCS | 358.1
fluoro: NC(F)C(=O)OCS | [NH2] + O=C([CH]F)OCS | 371.3
nitro: NC(C(=O)OCS)[N+](=O)[O-] | [NH2] + O=C([CH][N+](=O)[O-])OCS | 377.6

Deprotonation enthalpy:

substituent: molecule | product | deprotonation enthalpy (kJ/mol)
acetoxy: CC(=O)ONC(=S)NC(C)(C)C | CC(=O)O[N-]C(=S)NC(C)(C)C | 1391.0
2-oxopropyl: CC(=O)CNC(=S)NC(C)(C)C | CC(=O)C[N-]C(=S)NC(C)(C)C | 1415.3
hydroxymethyl: CC(C)(C)NC(=S)NCO | CC(C)(C)NC(=S)[N-]CO | 1420.9
cyclobutyl: CC(C)(C)NC(=S)NC1CCC1 | CC(C)(C)NC(=S)[N-]C1CCC1 | 1435.6
methoxymethyl: COCNC(=S)NC(C)(C)C | COC[N-]C(=S)NC(C)(C)C | 1435.9
H: CC(C)(C)NC(N)=S | CC(C)(C)NC([NH-])=S | 1442.4